Computed conformers (gas phase, atoms numbered as in the SMILES, hydrogens last, from a machine-learned potential, ±0.1 kcal/mol)

**C[Si](C)(CNN)N(C(N)N)[C@@H](c1nn[nH]n1)C(F)F**

conformer: shape | energy above the lowest (kcal/mol)
1: C1-Si2-C4-N5 101°; Si2-C4-N5-N6 -169°; C4-N5-N6-H29 -83°; C1-Si2-N7-C8 177°; Si2-N7-C8-N9 15°; hydrogen bond N10-H···N13 2.29 Å | 0.00
2: C1-Si2-C4-N5 -166°; Si2-C4-N5-N6 -170°; C4-N5-N6-H29 -82°; C1-Si2-N7-C8 -138°; Si2-N7-C8-N9 151°; hydrogen bond N5-H···N13 2.20 Å | 0.88
3: C1-Si2-C4-N5 174°; Si2-C4-N5-N6 171°; C4-N5-N6-H29 -83°; C1-Si2-N7-C8 -169°; Si2-N7-C8-N9 -37°; hydrogen bond N5-H···N10 2.14 Å | 1.06
4: C1-Si2-C4-N5 -55°; Si2-C4-N5-N6 180°; C4-N5-N6-H29 85°; C1-Si2-N7-C8 40°; Si2-N7-C8-N9 92° | 1.07
5: C1-Si2-C4-N5 44°; Si2-C4-N5-N6 -179°; C4-N5-N6-H29 -33°; C1-Si2-N7-C8 72°; Si2-N7-C8-N9 -28° | 3.83

**c1[nH]nc2c1NCSCC2**

conformer: shape; energy above the lowest (kcal/mol)
1: differs in other angles; 0.00
2: differs in other angles; 2.58

**O=N[C@@H](CCO)CCC(=O)O**

conformer: shape | energy above the lowest (kcal/mol)
1: O1-N2-C3-C4 135°; N2-C3-C4-C5 -155°; C3-C4-C5-O6 -62°; C4-C5-O6-H17 77°; N2-C3-C7-C8 84°; hydrogen bond O6-H···O10 2.00 Å | 0.00
2: O1-N2-C3-C4 113°; N2-C3-C4-C5 -156°; C3-C4-C5-O6 -54°; C4-C5-O6-H17 -51°; N2-C3-C7-C8 -62°; hydrogen bond O6-H···O10 1.94 Å | 1.99
3: O1-N2-C3-C4 95°; N2-C3-C4-C5 -61°; C3-C4-C5-O6 -53°; C4-C5-O6-H17 80°; N2-C3-C7-C8 64° | 2.15
4: O1-N2-C3-C4 138°; N2-C3-C4-C5 -64°; C3-C4-C5-O6 -62°; C4-C5-O6-H17 175°; N2-C3-C7-C8 71° | 2.23
5: O1-N2-C3-C4 134°; N2-C3-C4-C5 -170°; C3-C4-C5-O6 -78°; C4-C5-O6-H17 171°; N2-C3-C7-C8 73° | 3.04

**C=CCc1ccc(-c2ccco2)s1**

1: C1-C2-C3-C4 121°; C2-C3-C4-C5 126°; C6-C7-C8-C9 172° | 0.00
2: C1-C2-C3-C4 -4°; C2-C3-C4-C5 93°; C6-C7-C8-C9 180° | 0.16
3: C1-C2-C3-C4 116°; C2-C3-C4-C5 -30°; C6-C7-C8-C9 -180° | 0.25
4: C1-C2-C3-C4 116°; C2-C3-C4-C5 -32°; C6-C7-C8-C9 0° | 0.62
5: C1-C2-C3-C4 -121°; C2-C3-C4-C5 79°; C6-C7-C8-C9 180° | 0.69

**CC(=O)[C@@H]1C(=O)NC(=O)[C@H]1C(C)(C)C**

1: C1-C2-C4-C5 -76°; C8-C10-C11-C12 174° | 0.00
2: C1-C2-C4-C5 41°; C8-C10-C11-C12 176° | 2.63

**CC(=O)CNC(=O)c1cccc(C)c1**

1: C1-C2-C4-N5 177°; C2-C4-N5-C6 174°; C4-N5-C6-O7 2°; N5-C6-C8-C9 -17° | 0.00
2: C1-C2-C4-N5 177°; C2-C4-N5-C6 174°; C4-N5-C6-O7 2°; N5-C6-C8-C9 164° | 0.10
3: C1-C2-C4-N5 165°; C2-C4-N5-C6 -81°; C4-N5-C6-O7 -11°; N5-C6-C8-C9 21° | 1.50
4: C1-C2-C4-N5 -27°; C2-C4-N5-C6 90°; C4-N5-C6-O7 -1°; N5-C6-C8-C9 -24° | 2.34
5: C1-C2-C4-N5 30°; C2-C4-N5-C6 -94°; C4-N5-C6-O7 4°; N5-C6-C8-C9 -24° | 2.34